Vibrations (computed, isolated molecules, harmonic):

C[Si](C)(C)[C@]1(NO)CCNCS1, C7H18N2OSSi:

Harmonic vibrations (cm^-1): 56, 89, 118, 127, 136, 159, 170, 176, 186, 192, 197, 222, 226, 254, 267, 297, 316, 360, 387, 412, 517, 534, 583, 636, 676, 685, 697, 701, 739, 766, 775, 798, 850, 862, 867, 872, 897, 931, 987, 1003, 1026, 1056, 1107, 1144, 1168, 1222, 1277, 1285, 1286, 1292, 1300, 1340, 1346, 1382, 1394, 1456, 1462, 1464, 1465, 1468, 1469, 1477, 1482, 1494, 1503, 1508, 2998, 3025, 3025, 3030, 3052, 3069, 3080, 3102, 3103, 3105, 3108, 3114, 3119, 3131, 3136, 3455, 3513, 3821
Zero-point energy: 667.4 kJ/mol
Entropy at 298.15 K (vibrations below 60 cm^-1 counted as 60): 516.6 J/(mol K)
Rotational constants (GHz): 1.068, 0.546, 0.525

C=Cc1ccc([N+](=O)[O-])cn1, C7H6N2O2:

Harmonic vibrations (cm^-1): 49, 72, 128, 172, 274, 281, 349, 416, 456, 489, 538, 637, 639, 653, 736, 804, 806, 874, 874, 971, 975, 1000, 1013, 1036, 1051, 1135, 1165, 1236, 1284, 1318, 1332, 1387, 1408, 1453, 1511, 1579, 1629, 1639, 1683, 3161, 3176, 3204, 3216, 3234, 3262
Zero-point energy: 324.8 kJ/mol
Entropy at 298.15 K (vibrations below 60 cm^-1 counted as 60): 397.8 J/(mol K)
Rotational constants (GHz): 3.642, 0.619, 0.529

COCc1ccnc(-c2cccs2)n1, C10H10N2OS:

Harmonic vibrations (cm^-1): 44, 60, 80, 82, 103, 166, 198, 233, 248, 290, 346, 354, 429, 483, 487, 572, 628, 633, 652, 722, 732, 768, 808, 851, 869, 870, 882, 929, 1000, 1009, 1019, 1042, 1046, 1084, 1103, 1116, 1170, 1189, 1222, 1241, 1254, 1260, 1293, 1342, 1364, 1400, 1431, 1476, 1482, 1487, 1502, 1502, 1520, 1580, 1609, 1623, 2989, 3001, 3024, 3059, 3146, 3175, 3220, 3237, 3243, 3250
Zero-point energy: 485.9 kJ/mol
Entropy at 298.15 K (vibrations below 60 cm^-1 counted as 60): 472.5 J/(mol K)
Rotational constants (GHz): 1.521, 0.308, 0.257